Bond dissociation enthalpies (calculated, gas phase, 298.15 K, from a machine-learned potential, ±3 kJ/mol)

**O=C(Oc1nc(OC(F)(F)F)c[nH]1)c1nsc(Nc2nncs2)n1**

bond: radicals formed, bond dissociation enthalpy (kJ/mol)
C-F: O=C(Oc1nc(O[C](F)F)c[nH]1)c1nsc(Nc2nncs2)n1 + [F], 533
C-H: O=C(Oc1nc(OC(F)(F)F)[c][nH]1)c1nsc(Nc2nncs2)n1 + [H], 512
C-O: O=C(Oc1n[c]c[nH]1)c1nsc(Nc2nncs2)n1 + [O]C(F)(F)F, 479
C-H: O=C(Oc1nc(OC(F)(F)F)c[nH]1)c1nsc(Nc2nn[c]s2)n1 + [H], 479
C-O: [O]C(=O)c1nsc(Nc2nncs2)n1 + FC(F)(F)Oc1c[nH][c]n1, 445
C-C: O=[C]Oc1nc(OC(F)(F)F)c[nH]1 + [c]1nsc(Nc2nncs2)n1, 440
C-N: [NH]c1nc(C(=O)Oc2nc(OC(F)(F)F)c[nH]2)ns1 + [c]1nncs1, 412
C-N: O=C(Oc1nc(OC(F)(F)F)c[nH]1)c1n[c]sn1 + [NH]c1nncs1, 404
N-H: O=C(Oc1nc(OC(F)(F)F)c[nH]1)c1nsc([N]c2nncs2)n1 + [H], 380
N-H: O=C(OC1=NC(OC(F)(F)F)=C[N]1)c1nsc(Nc2nncs2)n1 + [H], 375
C-O: [O]c1c[nH]c(OC(=O)c2nsc(Nc3nncs3)n2)n1 + F[C](F)F, 307
C-O: O=[C]c1nsc(Nc2nncs2)n1 + [O]c1nc(OC(F)(F)F)c[nH]1, 259

**O=C(Oc1ncc(C(F)F)o1)c1cnco1**

C-H: O=C(Oc1n[c]c(C(F)F)o1)c1cnco1 + [H], 505
C-H: O=C(Oc1ncc(C(F)F)o1)c1[c]nco1 + [H], 502
C-H: O=C(Oc1ncc(C(F)F)o1)c1cn[c]o1 + [H], 502
C-C: O=[C]Oc1ncc(C(F)F)o1 + [c]1cnco1, 482
C-C: O=C(Oc1nc[c]o1)c1cnco1 + F[CH]F, 472
C-O: [O]C(=O)c1cnco1 + FC(F)c1cn[c]o1, 451
C-F: O=C(Oc1ncc([CH]F)o1)c1cnco1 + [F], 443
C-H: O=C(Oc1ncc([C](F)F)o1)c1cnco1 + [H], 399
C-O: O=[C]c1cnco1 + [O]c1ncc(C(F)F)o1, 260